# Calculated deprotonation enthalpies (gas phase, 298.15 K, machine-learned potential, ±0.6 kcal/mol)

## C(=CC1Cc2c[nH]cc2O1)C1CC1

| ion formed | atom | deprotonation enthalpy (kcal/mol) |
| --- | --- | --- |
| C(=CC1Cc2c[n-]cc2O1)C1CC1 | N | 357.7 |

## C(=Cc1nc[nH]n1)c1ccc2scnc2c1

| ion formed | atom | deprotonation enthalpy (kcal/mol) |
| --- | --- | --- |
| C(=Cc1nc[n-]n1)c1ccc2scnc2c1 | N | 335.9 |

## C(=Cc1ncc[nH]1)c1cnn[nH]1

| ion formed | atom | deprotonation enthalpy (kcal/mol) |
| --- | --- | --- |
| C(=Cc1cnn[nH]1)c1ncc[n-]1 | N | 327.5 |
| C(=Cc1ncc[nH]1)c1cnn[n-]1 | N | 338.2 |